Computed bond lengths and angles of COc1ccncc1C(C)=O (gas phase, atoms numbered as in the SMILES, hydrogens last):

bond,length (Å)
C1-O2,1.420
O2-C3,1.348
C3:C4,1.394
C4:C5,1.388
C5:N6,1.334
N6:C7,1.333
C7:C8,1.395
C8-C9,1.499
C9-C10,1.505
C9=O11,1.215
C8:C3,1.403

angle,value (degrees)
C1-O2-C3,117.5
O2-C3-C4,123.5
O2-C3-C8,118.2
C4-C3-C8,118.3
C3-C4-C5,118.6
C4-C5-N6,124.5
C5-N6-C7,116.0
N6-C7-C8,125.3
C7-C8-C9,116.8
C7-C8-C3,117.3
C9-C8-C3,125.9
C8-C9-C10,120.3
C8-C9-O11,119.0
C10-C9-O11,120.6